Computed isomers (isolated molecules, 298.15 K)

C18H20N2 (±1.3 kJ/mol):

| isomer | relative enthalpy (kJ/mol) |
| --- | --- |
| C(=N/[C@H]1CC[C@@H]2CC[C@H]2C1)/c1ccc2ncccc2c1 | 47.9 |
| C(=N/[C@H]1CC[C@H]2CC[C@H]2C1)/c1ccc2ncccc2c1 | 26.2 |
| C(=N/[C@H]1CC[C@@H]2CC[C@@H]2C1)/c1ccc2ncccc2c1 | 25.8 |
| C(=N\[C@H]1CC[C@H]2CC[C@H]2C1)/c1ccc2ncccc2c1 | 0.0 |

C5H11N (±1.2 kJ/mol):

| isomer | relative enthalpy (kJ/mol) |
| --- | --- |
| C=C(C)N(C)C | 30.5 |
| CC(C)=CCN | 1.1 |
| C/C=C(\C)CN | 0.0 |

C12H14O4S (±3 kJ/mol):

| isomer | relative enthalpy (kJ/mol) |
| --- | --- |
| CS(=O)(=O)[C@H](O)/C=C/C(=O)Cc1ccccc1 | 132.7 |
| COc1ccc(COC(=S)COC(C)=O)cc1 | 106.4 |
| CS(=O)(=O)CC(=O)C(=O)CCc1ccccc1 | 99.1 |
| CS(=O)(=O)[C@]1(C(=O)O)CCCc2ccccc21 | 0.0 |

C7H11NO4 (±0.9 kJ/mol):

| isomer | relative enthalpy (kJ/mol) |
| --- | --- |
| CC(C)[C@H](O)/C=C\C(=O)[N+](=O)[O-] | 6.7 |
| CC(C)[C@H](O)/C=C/C(=O)[N+](=O)[O-] | 0.0 |

C6H10FNO (±0.8 kJ/mol):

| isomer | relative enthalpy (kJ/mol) |
| --- | --- |
| C=CC/C(=N/CF)OC | 14.3 |
| C=CC/C(=N\CF)OC | 0.0 |

C9H9N (±1.9 kJ/mol):

| isomer | relative enthalpy (kJ/mol) |
| --- | --- |
| CC#C[C@H]1C[C@H]1/C=C\C#N | 134.3 |
| C#Cc1cc(CC)ccn1 | 3.8 |
| C#Cc1ccncc1CC | 0.0 |

C9H20OSi (±0.9 kJ/mol):

| isomer | relative enthalpy (kJ/mol) |
| --- | --- |
| C[Si](C)(C)[C@H]1CC[C@H]1CCO | 7.6 |
| C[Si](C)(C)[C@H]1CC[C@@H]1CCO | 0.0 |

C15H32NOPS (±1.2 kJ/mol):

| isomer | relative enthalpy (kJ/mol) |
| --- | --- |
| CCO[C@H]1S[C@H](C(C)C)N[C@@]1(CC)[C@@H](C)CP(C)C | 6.1 |
| CCO[C@H]1S[C@H](C(C)C)N[C@@]1(CC)[C@H](C)CP(C)C | 3.0 |
| CCO[C@H]1S[C@H](C(C)C)N[C@]1(CC)[C@H](C)CP(C)C | 1.9 |
| CCO[C@H]1S[C@H](C(C)C)N[C@]1(CC)[C@@H](C)CP(C)C | 0.0 |